Computed reaction enthalpies from bond strengths (isolated molecules, 298.15 K, bond dissociation enthalpies in kJ/mol, ±1.8 kJ/mol):

CC(N)S + chloromethane, CCl -> CNC(C)S + hydrogen chloride, Cl
Broken: N-H in CC(N)S 418, C-Cl in chloromethane, CCl 350
Formed: N-C in CNC(C)S 343, H-Cl in hydrogen chloride, Cl 431
ΔH = 768 - 774 = -6 kJ/mol